Conformers (calculated, isolated molecules, atoms numbered as in the SMILES, hydrogens last, from a machine-learned potential, ±0.1 kcal/mol)

CC(C)(C)C[C@@H](O)c1ccc(C#N)cc1

| conformer | shape | ΔE (kcal/mol) |
| --- | --- | --- |
| 1 | C1-C2-C5-C6 -179°; C2-C5-C6-O7 76°; C5-C6-O7-H28 180°; C5-C6-C8-C9 95° | 0.00 |
| 2 | C1-C2-C5-C6 -54°; C2-C5-C6-O7 82°; C5-C6-O7-H28 -176°; C5-C6-C8-C9 -86° | 0.04 |
| 3 | C1-C2-C5-C6 -168°; C2-C5-C6-O7 173°; C5-C6-O7-H28 177°; C5-C6-C8-C9 -64° | 0.27 |
| 4 | C1-C2-C5-C6 -167°; C2-C5-C6-O7 176°; C5-C6-O7-H28 -51°; C5-C6-C8-C9 -65° | 1.25 |

CC#CCC(=O)O/N=C\C(C)=O

| conformer | shape | ΔE (kcal/mol) |
| --- | --- | --- |
| 1 | C3-C4-C5-O6 141°; C4-C5-O7-N8 -172°; C5-O7-N8-C9 -172°; N8-C9-C10-C11 25° | 0.00 |
| 2 | C3-C4-C5-O6 -140°; C4-C5-O7-N8 173°; C5-O7-N8-C9 172°; N8-C9-C10-C11 -20° | 0.03 |
| 3 | C3-C4-C5-O6 137°; C4-C5-O7-N8 -177°; C5-O7-N8-C9 -175°; N8-C9-C10-C11 -5° | 0.12 |
| 4 | C3-C4-C5-O6 110°; C4-C5-O7-N8 -7°; C5-O7-N8-C9 175°; N8-C9-C10-C11 10° | 0.45 |

O=C(Cc1ccccc1C(F)F)c1cccc2nnncc12

| conformer | shape | ΔE (kcal/mol) |
| --- | --- | --- |
| 1 | O1-C2-C3-C4 -26°; C2-C3-C4-C5 93°; C8-C9-C10-F11 114°; O1-C2-C13-C14 -152° | 0.00 |
| 2 | O1-C2-C3-C4 -25°; C2-C3-C4-C5 88°; C8-C9-C10-F11 115°; O1-C2-C13-C14 145° | 0.06 |
| 3 | O1-C2-C3-C4 118°; C2-C3-C4-C5 -37°; C8-C9-C10-F11 110°; O1-C2-C13-C14 161° | 0.29 |
| 4 | O1-C2-C3-C4 126°; C2-C3-C4-C5 121°; C8-C9-C10-F11 -91°; O1-C2-C13-C14 153° | 0.68 |
| 5 | O1-C2-C3-C4 -9°; C2-C3-C4-C5 121°; C8-C9-C10-F11 141°; O1-C2-C13-C14 143° | 0.72 |